Enthalpies of isomers, calculated (isolated molecules, 298.15 K)

C7H12FNO (±0.8 kJ/mol)

isomer	enthalpy above the lowest of these (kJ/mol)
CC(=O)N[C@@H]1CC[C@H](F)C1	0.0
CC(=O)N[C@@H]1CC[C@@H](F)C1	3.4

C13H15N5O (±1.2 kJ/mol)

isomer	enthalpy above the lowest of these (kJ/mol)
O=C(n1cnc2nccnc21)[C@@]12CCC[C@@H]1CNC2	0.0
O=C(n1cnc2nccnc21)[C@@]12CCC[C@H]1CNC2	50.1

C7H17NOSSi (±2 kJ/mol)

isomer	enthalpy above the lowest of these (kJ/mol)
CN(CS)C(=O)C[Si](C)(C)C	0.0
CN(C[Si](C)(C)C)C(=O)CS	29.8

C6H9ClOS (±1.7 kJ/mol)

isomer	enthalpy above the lowest of these (kJ/mol)
CSCC(=O)/C=C/CCl	0.0
C=C[C@@H](CCl)S/C=C\O	48.6
C=C[C@@H](Cl)S/C=C\CO	84.8
C=C[C@@H](Cl)OC/C=C/S	88.4
C=C(/C=C/[S@@](C)=O)CCl	103.1
C[S@@](=O)/C=C/C=C/CCl	104.2
C=C[C@@H](OC)S/C=C\Cl	107.8
C[S@@](=O)[C@H]1C[C@@H]1/C=C/Cl	137.5

C13H10N4O4 (±1.3 kJ/mol)

isomer	enthalpy above the lowest of these (kJ/mol)
C=Cc1ncc2c(/C=C\O)c(O)nc(C(=C)[N+](=O)[O-])c2n1	0.0
C=Cc1ncc2c(/C=C/O)c(O)nc(C(=C)[N+](=O)[O-])c2n1	11.1

C12H20F2N2O2 (±3 kJ/mol)

isomer	enthalpy above the lowest of these (kJ/mol)
CC(=O)N[C@@]1(N)CCC[C@@]2(C(F)F)CCOC[C@H]21	0.0
COC(=O)[C@@H]1C[C@@H]2CCCN[C@H]2N[C@H](C(F)F)C1	51.9
O=C(O[C@@H]1CCCN(C(F)F)CC1)[C@H]1CCCN1	63.9
FC(F)(O[C@@H]1CN[C@H]2CNCC[C@H]21)[C@@H]1CCCO1	111.6